## Deprotonation enthalpies (calculated, isolated molecules, 298.15 K, ±0.02 eV)

### NNCc1c(C=NO)cc(C(N)=O)nc1N

| ion formed | atom | deprotonation enthalpy (eV) |
| --- | --- | --- |
| NNCc1c(C=N[O-])cc(C(N)=O)nc1N | O | 14.700 |
| [NH-]c1nc(C(N)=O)cc(C=NO)c1CNN | N | 15.070 |
| [NH-]C(=O)c1cc(C=NO)c(CNN)c(N)n1 | N | 15.618 |

### COC(C)=NCNC(C)=O

| ion formed | atom | deprotonation enthalpy (eV) |
| --- | --- | --- |
| COC(C)=NC[N-]C(C)=O | N | 15.528 |
| [CH2-]C(=O)NCN=C(C)OC | C | 16.151 |

### CN=C(CCC(C)=O)C(=O)O

| ion formed | atom | deprotonation enthalpy (eV) |
| --- | --- | --- |
| CN=C(CCC(C)=O)C(=O)[O-] | O | 14.629 |

### C[Si](C)(C)c1nn[nH]n1

| ion formed | atom | deprotonation enthalpy (eV) |
| --- | --- | --- |
| C[Si](C)(C)c1nn[n-]n1 | N | 14.326 |

### Cc1ncnn1C(=O)O

| ion formed | atom | deprotonation enthalpy (eV) |
| --- | --- | --- |
| Cc1ncnn1C(=O)[O-] | O | 14.146 |

### ON=Cc1nccc2ccccc12

| ion formed | atom | deprotonation enthalpy (eV) |
| --- | --- | --- |
| [O-]N=Cc1nccc2ccccc12 | O | 15.029 |

### C=CC=C(C=O)C(=O)O

| ion formed | atom | deprotonation enthalpy (eV) |
| --- | --- | --- |
| C=CC=C(C=O)C(=O)[O-] | O | 14.503 |

### C#Cc1c(C)nnc([N+](=O)[O-])c1F

| ion formed | atom | deprotonation enthalpy (eV) |
| --- | --- | --- |
| [C-]#Cc1c(C)nnc([N+](=O)[O-])c1F | C | 15.016 |

### COCO

| ion formed | atom | deprotonation enthalpy (eV) |
| --- | --- | --- |
| COC[O-] | O | 15.952 |